# Computed binding of pairs of molecules (gas phase, best geometry found, against the relaxed molecules far apart, machine-learned potential, ±0.4 kJ/mol)

pair: energy gained on contact (kJ/mol)
NCB(O)O with S: 5
CSSCBr with Cc1ccccc1: 20
C=C(O)CS with F: 35
[F-] with CC=O: 85

14
NCB(O)O and S, energy gained on contact 5 kJ/mol
N 0.89 -2.02 -0.66
C 1.01 -0.60 -1.04
B 0.10 0.28 -0.08
O -0.37 -0.28 1.05
O -0.22 1.59 -0.32
H 1.66 -2.56 -1.02
H 0.05 -2.41 -1.07
H 0.82 -0.41 -2.10
H 2.05 -0.30 -0.86
H -0.05 -1.19 1.08
H 0.14 1.91 -1.14
S -2.43 2.26 2.46
H -1.84 2.65 1.32
H -1.80 1.08 2.40

25
CSSCBr and Cc1ccccc1, energy gained on contact 20 kJ/mol
C 2.55 1.91 2.82
S 2.13 1.36 1.14
S 1.77 -0.62 1.40
C 0.00 -0.58 1.78
Br -0.57 -2.41 2.02
H 1.71 1.74 3.50
H 2.74 2.98 2.75
H 3.44 1.40 3.17
H -0.56 -0.16 0.95
H -0.19 -0.06 2.71
C 0.35 -2.16 -1.98
C -0.47 -0.95 -1.66
C -1.81 -1.07 -1.29
C -2.58 0.04 -0.97
C -2.01 1.31 -1.01
C -0.68 1.45 -1.38
C 0.08 0.33 -1.70
H 0.32 -2.87 -1.15
H 1.39 -1.89 -2.17
H -0.04 -2.67 -2.86
H -2.26 -2.06 -1.24
H -3.61 -0.08 -0.68
H -2.60 2.18 -0.76
H -0.22 2.43 -1.40
H 1.12 0.45 -1.97

13
C=C(O)CS and F, energy gained on contact 35 kJ/mol
C 1.22 -0.29 0.90
C 0.25 0.21 0.13
O 0.23 -0.07 -1.22
C -0.83 1.12 0.60
S -2.48 0.60 0.02
H 1.24 -0.02 1.94
H 1.98 -0.93 0.50
H -0.69 -0.00 -1.52
H -0.70 2.11 0.16
H -0.81 1.21 1.68
H -2.47 -0.59 0.63
F 1.82 -2.03 -2.02
H 1.24 -1.33 -1.79